## Computed conformers of CC(=O)O[C@H](C[S@](C)=O)[S@@](C)=O (isolated molecules, atoms numbered as in the SMILES, hydrogens last, machine-learned potential, ±0.4 kJ/mol)

| conformer | shape | relative energy (kJ/mol) |
| --- | --- | --- |
| 1 | C1-C2-O4-C5 167°; C2-O4-C5-C6 -110°; O4-C5-C6-S7 69°; C5-C6-S7-C8 58°; O4-C5-S10-C11 60° | 0.00 |
| 2 | C1-C2-O4-C5 174°; C2-O4-C5-C6 -140°; O4-C5-C6-S7 64°; C5-C6-S7-C8 171°; O4-C5-S10-C11 -48° | 1.68 |
| 3 | C1-C2-O4-C5 170°; C2-O4-C5-C6 -79°; O4-C5-C6-S7 -28°; C5-C6-S7-C8 -175°; O4-C5-S10-C11 53° | 5.19 |
| 4 | C1-C2-O4-C5 -165°; C2-O4-C5-C6 -165°; O4-C5-C6-S7 159°; C5-C6-S7-C8 165°; O4-C5-S10-C11 -121° | 5.49 |
| 5 | C1-C2-O4-C5 170°; C2-O4-C5-C6 -79°; O4-C5-C6-S7 -32°; C5-C6-S7-C8 -166°; O4-C5-S10-C11 -41° | 10.77 |